Conformers of CN(/C=C/CC(=O)O)COC(F)(F)F (computed, isolated molecules, atoms numbered as in the SMILES, hydrogens last, from a machine-learned potential, ±0.4 kJ/mol)

conformer: shape | relative energy (kJ/mol)
1: C1-N2-C3-C4 7°; C3-C4-C5-C6 -123°; C4-C5-C6-O7 -7°; C5-C6-O8-H22 179°; C1-N2-C9-O10 70° | 0.0
2: C1-N2-C3-C4 -5°; C3-C4-C5-C6 122°; C4-C5-C6-O7 9°; C5-C6-O8-H22 -179°; C1-N2-C9-O10 -63° | 0.7
3: C1-N2-C3-C4 9°; C3-C4-C5-C6 131°; C4-C5-C6-O7 16°; C5-C6-O8-H22 -178°; C1-N2-C9-O10 70° | 0.7
4: C1-N2-C3-C4 7°; C3-C4-C5-C6 130°; C4-C5-C6-O7 14°; C5-C6-O8-H22 -178°; C1-N2-C9-O10 74° | 1.4
5: C1-N2-C3-C4 9°; C3-C4-C5-C6 116°; C4-C5-C6-O7 -122°; C5-C6-O8-H22 -180°; C1-N2-C9-O10 70° | 2.2